Calculated effects of one substituent (isolated molecules, 298.15 K, from a machine-learned potential, ±0.5 kcal/mol):

**Bond dissociation enthalpy**

{"substituent": "bromo", "molecule": "FCCCBr", "product": "[CH2]F + [CH2]CBr", "bond_dissociation_enthalpy_kcal_per_mol": 90.1}
{"substituent": "methylsulfonyl", "molecule": "CS(=O)(=O)CCCF", "product": "[CH2]CS(C)(=O)=O + [CH2]F", "bond_dissociation_enthalpy_kcal_per_mol": 91.1}
{"substituent": "methylthio", "molecule": "CSCCCF", "product": "[CH2]CSC + [CH2]F", "bond_dissociation_enthalpy_kcal_per_mol": 91.2}
{"substituent": "mercapto", "molecule": "FCCCS", "product": "[CH2]F + [CH2]CS", "bond_dissociation_enthalpy_kcal_per_mol": 91.3}
{"substituent": "tert-butyl", "molecule": "CC(C)(C)CCCF", "product": "[CH2]CC(C)(C)C + [CH2]F", "bond_dissociation_enthalpy_kcal_per_mol": 91.3}
{"substituent": "dihydroxyboryl", "molecule": "OB(O)CCCF", "product": "[CH2]CB(O)O + [CH2]F", "bond_dissociation_enthalpy_kcal_per_mol": 91.5}
{"substituent": "H", "molecule": "CCCF", "product": "[CH2]C + [CH2]F", "bond_dissociation_enthalpy_kcal_per_mol": 91.7}
{"substituent": "isopropyl", "molecule": "CC(C)CCCF", "product": "[CH2]CC(C)C + [CH2]F", "bond_dissociation_enthalpy_kcal_per_mol": 91.7}
{"substituent": "aminomethyl", "molecule": "NCCCCF", "product": "[CH2]CCN + [CH2]F", "bond_dissociation_enthalpy_kcal_per_mol": 91.8}
{"substituent": "ethyl", "molecule": "CCCCCF", "product": "[CH2]CCC + [CH2]F", "bond_dissociation_enthalpy_kcal_per_mol": 91.9}
{"substituent": "methyl", "molecule": "CCCCF", "product": "[CH2]CC + [CH2]F", "bond_dissociation_enthalpy_kcal_per_mol": 91.9}
{"substituent": "dimethylamino", "molecule": "CN(C)CCCF", "product": "[CH2]CN(C)C + [CH2]F", "bond_dissociation_enthalpy_kcal_per_mol": 91.9}
{"substituent": "chloro", "molecule": "FCCCCl", "product": "[CH2]F + [CH2]CCl", "bond_dissociation_enthalpy_kcal_per_mol": 92.0}
{"substituent": "cyclobutyl", "molecule": "FCCCC1CCC1", "product": "[CH2]F + [CH2]CC1CCC1", "bond_dissociation_enthalpy_kcal_per_mol": 92.0}
{"substituent": "cyclopropyl", "molecule": "FCCCC1CC1", "product": "[CH2]F + [CH2]CC1CC1", "bond_dissociation_enthalpy_kcal_per_mol": 92.1}
{"substituent": "benzyl", "molecule": "FCCCCc1ccccc1", "product": "[CH2]F + [CH2]CCc1ccccc1", "bond_dissociation_enthalpy_kcal_per_mol": 92.2}
{"substituent": "propargyl", "molecule": "C#CCCCCF", "product": "C#CCC[CH2] + [CH2]F", "bond_dissociation_enthalpy_kcal_per_mol": 92.3}
{"substituent": "vinyl", "molecule": "C=CCCCF", "product": "[CH2]CC=C + [CH2]F", "bond_dissociation_enthalpy_kcal_per_mol": 92.4}
{"substituent": "hydroxymethyl", "molecule": "OCCCCF", "product": "[CH2]CCO + [CH2]F", "bond_dissociation_enthalpy_kcal_per_mol": 92.4}
{"substituent": "cyanomethyl", "molecule": "N#CCCCCF", "product": "[CH2]CCC#N + [CH2]F", "bond_dissociation_enthalpy_kcal_per_mol": 92.4}
{"substituent": "formyl", "molecule": "O=CCCCF", "product": "[CH2]CC=O + [CH2]F", "bond_dissociation_enthalpy_kcal_per_mol": 92.4}
{"substituent": "fluoromethyl", "molecule": "FCCCCF", "product": "[CH2]F + [CH2]CCF", "bond_dissociation_enthalpy_kcal_per_mol": 92.4}
{"substituent": "amino", "molecule": "NCCCF", "product": "[CH2]CN + [CH2]F", "bond_dissociation_enthalpy_kcal_per_mol": 92.5}
{"substituent": "trifluoromethyl", "molecule": "FCCCC(F)(F)F", "product": "[CH2]F + [CH2]CC(F)(F)F", "bond_dissociation_enthalpy_kcal_per_mol": 92.7}
{"substituent": "carboxy", "molecule": "O=C(O)CCCF", "product": "[CH2]CC(=O)O + [CH2]F", "bond_dissociation_enthalpy_kcal_per_mol": 92.7}
{"substituent": "hydroxy", "molecule": "OCCCF", "product": "[CH2]CO + [CH2]F", "bond_dissociation_enthalpy_kcal_per_mol": 92.7}
{"substituent": "acetyl", "molecule": "CC(=O)CCCF", "product": "[CH2]CC(C)=O + [CH2]F", "bond_dissociation_enthalpy_kcal_per_mol": 92.8}
{"substituent": "methoxycarbonyl", "molecule": "COC(=O)CCCF", "product": "[CH2]CC(=O)OC + [CH2]F", "bond_dissociation_enthalpy_kcal_per_mol": 92.8}
{"substituent": "phenyl", "molecule": "FCCCc1ccccc1", "product": "[CH2]F + [CH2]Cc1ccccc1", "bond_dissociation_enthalpy_kcal_per_mol": 93.0}
{"substituent": "fluoro", "molecule": "FCCCF", "product": "[CH2]F + [CH2]CF", "bond_dissociation_enthalpy_kcal_per_mol": 93.1}
{"substituent": "nitro", "molecule": "O=[N+]([O-])CCCF", "product": "[CH2]C[N+](=O)[O-] + [CH2]F", "bond_dissociation_enthalpy_kcal_per_mol": 93.1}
{"substituent": "acetoxy", "molecule": "CC(=O)OCCCF", "product": "[CH2]COC(C)=O + [CH2]F", "bond_dissociation_enthalpy_kcal_per_mol": 93.2}
{"substituent": "carbamoyl", "molecule": "NC(=O)CCCF", "product": "[CH2]CC(N)=O + [CH2]F", "bond_dissociation_enthalpy_kcal_per_mol": 93.2}
{"substituent": "ethynyl", "molecule": "C#CCCCF", "product": "C#CC[CH2] + [CH2]F", "bond_dissociation_enthalpy_kcal_per_mol": 93.2}
{"substituent": "methoxy", "molecule": "COCCCF", "product": "[CH2]COC + [CH2]F", "bond_dissociation_enthalpy_kcal_per_mol": 93.2}
{"substituent": "cyano", "molecule": "N#CCCCF", "product": "[CH2]CC#N + [CH2]F", "bond_dissociation_enthalpy_kcal_per_mol": 93.3}
{"substituent": "acetamido", "molecule": "CC(=O)NCCCF", "product": "[CH2]CNC(C)=O + [CH2]F", "bond_dissociation_enthalpy_kcal_per_mol": 93.4}

**Proton affinity**

{"substituent": "cyano", "molecule": "N#CC(=O)Cc1ccc([N+](=O)[O-])cc1", "product": "N#CC(=[OH+])Cc1ccc([N+](=O)[O-])cc1", "proton_affinity_kcal_per_mol": 172.4}
{"substituent": "fluoro", "molecule": "O=C(F)Cc1ccc([N+](=O)[O-])cc1", "product": "O=[N+]([O-])c1ccc(CC(=[OH+])F)cc1", "proton_affinity_kcal_per_mol": 173.7}
{"substituent": "carboxy", "molecule": "O=C(O)C(=O)Cc1ccc([N+](=O)[O-])cc1", "product": "O=C(O)C(=[OH+])Cc1ccc([N+](=O)[O-])cc1", "proton_affinity_kcal_per_mol": 182.8}
{"substituent": "H", "molecule": "O=CCc1ccc([N+](=O)[O-])cc1", "product": "O=[N+]([O-])c1ccc(CC=[OH+])cc1", "proton_affinity_kcal_per_mol": 186.0}
{"substituent": "methoxy", "molecule": "COC(=O)Cc1ccc([N+](=O)[O-])cc1", "product": "COC(=[OH+])Cc1ccc([N+](=O)[O-])cc1", "proton_affinity_kcal_per_mol": 196.3}
{"substituent": "ethyl", "molecule": "CCC(=O)Cc1ccc([N+](=O)[O-])cc1", "product": "CCC(=[OH+])Cc1ccc([N+](=O)[O-])cc1", "proton_affinity_kcal_per_mol": 196.9}
{"substituent": "dimethylamino", "molecule": "CN(C)C(=O)Cc1ccc([N+](=O)[O-])cc1", "product": "CN(C)C(=[OH+])Cc1ccc([N+](=O)[O-])cc1", "proton_affinity_kcal_per_mol": 216.5}

{"substituent": "4-pyridyl", "molecule": "CC(=O)OC(CC(C)C)c1ccncc1", "product": "CC(=[OH+])OC(CC(C)C)c1ccncc1", "proton_affinity_kcal_per_mol": 200.1}
{"substituent": "H", "molecule": "CC(=O)OCCC(C)C", "product": "CC(=[OH+])OCCC(C)C", "proton_affinity_kcal_per_mol": 200.3}
{"substituent": "silyl", "molecule": "CC(=O)OC([SiH3])CC(C)C", "product": "CC(=[OH+])OC([SiH3])CC(C)C", "proton_affinity_kcal_per_mol": 201.5}
{"substituent": "isopropyl", "molecule": "CC(=O)OC(CC(C)C)C(C)C", "product": "CC(=[OH+])OC(CC(C)C)C(C)C", "proton_affinity_kcal_per_mol": 204.3}
{"substituent": "isopropenyl", "molecule": "C=C(C)C(CC(C)C)OC(C)=O", "product": "C=C(C)C(CC(C)C)OC(C)=[OH+]", "proton_affinity_kcal_per_mol": 204.7}
{"substituent": "methylthio", "molecule": "CSC(CC(C)C)OC(C)=O", "product": "CSC(CC(C)C)OC(C)=[OH+]", "proton_affinity_kcal_per_mol": 205.3}
{"substituent": "propynyl", "molecule": "CC#CC(CC(C)C)OC(C)=O", "product": "CC#CC(CC(C)C)OC(C)=[OH+]", "proton_affinity_kcal_per_mol": 206.6}